Conformers (calculated, isolated molecules, atoms numbered as in the SMILES, hydrogens last, machine-learned potential, ±0.4 kJ/mol):

CS(=O)(=O)/C=C/c1ccc2c(c1)CCOCC2:

conformer: shape | ΔE (kJ/mol)
- 1: C1-S2-C5-C6 111°; C5-C6-C7-C8 176° | 0.0
- 2: C1-S2-C5-C6 -113°; C5-C6-C7-C8 5° | 0.2
- 3: C1-S2-C5-C6 111°; C5-C6-C7-C8 -5° | 0.3
- 4: C1-S2-C5-C6 115°; C5-C6-C7-C8 8° | 0.6

CS(=O)(=O)/C=C\c1ccc2c(c1)CCOCC2:

- 1: C1-S2-C5-C6 51°; C5-C6-C7-C8 -145° | 0.0
- 2: C1-S2-C5-C6 52°; C5-C6-C7-C8 -148° | 0.1
- 3: C1-S2-C5-C6 52°; C5-C6-C7-C8 35° | 1.3
- 4: C1-S2-C5-C6 51°; C5-C6-C7-C8 35° | 1.4

CS(=O)(=O)/C=C/c1nccc([N+](=O)[O-])c1N:

- 1: C1-S2-C5-C6 114°; C5-C6-C7-N8 18°; C10-C11-N12-O13 179°; C11-C15-N16-H24 -8°; hydrogen bond N16-H···O13 1.91 Å | 0.0
- 2: C1-S2-C5-C6 -113°; C5-C6-C7-N8 -146°; C10-C11-N12-O13 -176°; C11-C15-N16-H24 -159°; hydrogen bond N16-H···O13 1.91 Å | 6.6

CS(=O)(=O)CC(=O)CC(=O)[C@@H]1CCC[C@@H](S)N(C(=O)O)CC1:

- 1: C1-S2-C5-C6 -72°; S2-C5-C6-O7 83°; C5-C6-C8-C9 173°; C6-C8-C9-O10 76°; C8-C9-C11-C12 -169° | 0.0
- 2: C1-S2-C5-C6 -174°; S2-C5-C6-O7 134°; C5-C6-C8-C9 -57°; C6-C8-C9-O10 -10°; C8-C9-C11-C12 85° | 2.5
- 3: C1-S2-C5-C6 -72°; S2-C5-C6-O7 86°; C5-C6-C8-C9 169°; C6-C8-C9-O10 108°; C8-C9-C11-C12 -64° | 6.5
- 4: C1-S2-C5-C6 69°; S2-C5-C6-O7 -89°; C5-C6-C8-C9 75°; C6-C8-C9-O10 -18°; C8-C9-C11-C12 -65° | 11.1
- 5: C1-S2-C5-C6 -172°; S2-C5-C6-O7 135°; C5-C6-C8-C9 -60°; C6-C8-C9-O10 -3°; C8-C9-C11-C12 72° | 13.9

CS(=O)(=O)CC(=O)CC(=O)[C@@H]1CCC[C@H](S)N(C(=O)O)CC1:

- 1: C1-S2-C5-C6 65°; S2-C5-C6-O7 -122°; C5-C6-C8-C9 -98°; C6-C8-C9-O10 -14°; C8-C9-C11-C12 169° | 0.0
- 2: C1-S2-C5-C6 -58°; S2-C5-C6-O7 111°; C5-C6-C8-C9 104°; C6-C8-C9-O10 9°; C8-C9-C11-C12 100° | 2.0
- 3: C1-S2-C5-C6 -62°; S2-C5-C6-O7 117°; C5-C6-C8-C9 93°; C6-C8-C9-O10 28°; C8-C9-C11-C12 -76° | 7.9
- 4: C1-S2-C5-C6 -67°; S2-C5-C6-O7 87°; C5-C6-C8-C9 180°; C6-C8-C9-O10 -109°; C8-C9-C11-C12 -129° | 17.3
- 5: C1-S2-C5-C6 -67°; S2-C5-C6-O7 93°; C5-C6-C8-C9 174°; C6-C8-C9-O10 115°; C8-C9-C11-C12 109° | 18.4

CS(=O)(=O)CC(=O)N(CCO)c1cnon1:

- 1: C1-S2-C5-C6 -72°; S2-C5-C6-O7 80°; C5-C6-N8-C9 161°; C6-N8-C9-C10 -71°; N8-C9-C10-O11 -57°; hydrogen bond O11-H···O3 1.99 Å | 0.0
- 2: C1-S2-C5-C6 -69°; S2-C5-C6-O7 67°; C5-C6-N8-C9 -12°; C6-N8-C9-C10 96°; N8-C9-C10-O11 -77°; hydrogen bond O11-H···O3 1.97 Å | 3.6
- 3: C1-S2-C5-C6 64°; S2-C5-C6-O7 -87°; C5-C6-N8-C9 -3°; C6-N8-C9-C10 96°; N8-C9-C10-O11 -66° | 4.3
- 4: C1-S2-C5-C6 138°; S2-C5-C6-O7 102°; C5-C6-N8-C9 166°; C6-N8-C9-C10 -72°; N8-C9-C10-O11 -58°; hydrogen bond O11-H···O3 2.01 Å | 8.3
- 5: C1-S2-C5-C6 65°; S2-C5-C6-O7 -84°; C5-C6-N8-C9 -4°; C6-N8-C9-C10 89°; N8-C9-C10-O11 51°; hydrogen bond O11-H···N16 2.28 Å | 13.1